A relaxed molecule: computed positions (pm); atoms in the order of the SMILES, hydrogens last

22
C6H11BO4
C 23.7 116.1 -200.1
C -14.6 17.2 -118.6
C -147.9 -50.1 -132.7
C 76.3 -26.8 -6.1
C 8.1 -27.6 132.1
B -52.3 110.2 181.1
O -75.8 218.2 101.6
O -83.7 119.9 313.4
C 133.7 -164.3 -32.7
O 90.1 -247.4 -108.1
O 243.5 -186.1 42.9
H 120.1 164.0 -189.1
H -39.7 149.7 -281.0
H -200.3 -13.3 -220.6
H -210.6 -31.0 -45.4
H -135.1 -157.7 -141.5
H 161.6 41.2 -1.9
H 80.0 -61.4 206.9
H -71.9 -102.2 133.1
H -54.7 202.8 8.9
H -122.3 205.2 334.3
H 272.1 -276.3 23.3

Bonds of each atom but hydrogen, with their lengths:
C1: C2 133.8, H12 108.2, H13 108.1
C2: C1 133.8, C3 150.0, C4 151.2
C3: C2 150.0, H14 108.7, H15 109.2, H16 108.7
C4: C2 151.2, C5 154.1, C9 151.4, H17 109.2
C5: C4 154.1, B6 158.2, H18 109.1, H19 109.4
B6: C5 158.2, O7 136.1, O8 136.3
O7: B6 136.1, H20 96.3
O8: B6 136.3, H21 95.9
C9: C4 151.4, O10 120.4, O11 135.1
O10: C9 120.4
O11: C9 135.1, H22 96.6

Double bonds: C1=C2, C9=O10

SMILES: C=C(C)[C@@H](CB(O)O)C(=O)O